Calculated reaction energies (gas phase, 298.15 K, ±0.02 to 0.04 eV)

reaction: type, ΔH (eV), ΔG (eV), log10 K
CN(C)C=NCc1cccs1 + ClCl -> CN(C=NCc1cccs1)CCl + Cl: chlorination of a saturated carbon, -1.396, -1.356, 22.9
CN(C)C=NCc1cccs1 + ClCl -> CN(C)C=NCc1ccc(Cl)s1 + Cl: chlorination of the aromatic ring, -1.126, -1.105, 18.7
CN(C)C=NCc1cccs1 + O[N+](=O)[O-] -> CN(C)C=NCc1sccc1[N+](=O)[O-] + O: nitration of the aromatic ring with nitric acid, -1.375, -1.300, 22.0
CN(C)C=NCc1cccs1 + ClCl -> CN(C)C=NCc1cc(Cl)cs1 + Cl: chlorination of the aromatic ring, -1.211, -1.190, 20.1
CN(C)C=NCc1cccs1 + O[N+](=O)[O-] -> CN(C)C=NCc1ccc([N+](=O)[O-])s1 + O: nitration of the aromatic ring with nitric acid, -1.200, -1.136, 19.2
CN(C)C=NCc1cccs1 + [H][H] -> CN(C)CNCc1cccs1: hydrogenation of the C=N bond, -0.535, -0.116, 2.0
CN(C)C=NCc1cccs1 + ClCl -> CN(C)C=NC(Cl)c1cccs1 + Cl: chlorination of a saturated carbon, -1.398, -1.376, 23.3
CN(C)C=NCc1cccs1 + C -> CN=CN(C)C + Cc1cccs1: exchange of groups with methane, 0.165, 0.050, -0.8
C=CC[SiH2]CC=O + Cl -> O=CC[SiH2]CCCCl: addition of hydrogen chloride to the C=C bond, -0.552, -0.117, 2.0
C=CC[SiH2]CC=O + CN -> C=CC[SiH2]CC=NC + O: imine formation with methylamine, -0.169, -0.115, 1.9
C=CC[SiH2]CC=O + BrBr -> O=CC[SiH2]CC(Br)CBr: addition of bromine to the C=C bond, -1.235, -0.720, 12.2
C=CC[SiH2]CC=O + [H][H] -> CCC[SiH2]CC=O: hydrogenation of the C=C bond, -1.237, -0.878, 14.8
C=CC[SiH2]CC=O + ClCl -> C=CC[SiH2]C(Cl)C=O + Cl: chlorination of a saturated carbon, -1.076, -1.061, 17.9
C=CC[SiH2]CC=O + CO -> C=CC[SiH2]CC(O)OC: addition of methanol to the carbonyl group, -0.409, 0.135, -2.3
C=CC[SiH2]CC=O + Br -> CC(Br)C[SiH2]CC=O: addition of hydrogen bromide to the C=C bond, -0.783, -0.292, 4.9
C=CC[SiH2]CC=O + O -> C=CC[SiH2]CC(O)O: hydration of the carbonyl group, -0.234, 0.277, -4.7
CCCCc1cccc(SC)c1 + OO -> CCCCc1cccc(S(C)=O)c1 + O: oxidation of the sulfur atom with hydrogen peroxide, -2.248, -2.169, 36.7
CCCCc1cccc(SC)c1 + O[N+](=O)[O-] -> CCCCc1cccc(SC)c1[N+](=O)[O-] + O: nitration of the aromatic ring with nitric acid, -1.168, -1.097, 18.5
CCCCc1cccc(SC)c1 + ClCl -> CSc1cccc(CCC(C)Cl)c1 + Cl: chlorination of a saturated carbon, -1.492, -1.419, 24.0
CCCCc1cccc(SC)c1 + ClCl -> CCCCc1ccc(Cl)c(SC)c1 + Cl: chlorination of the aromatic ring, -1.245, -1.219, 20.6
CCCCc1cccc(SC)c1 + ClCl -> CSc1cccc(CCCCCl)c1 + Cl: chlorination of a saturated carbon, -1.298, -1.241, 21.0
CCCCc1cccc(SC)c1 + ClCl -> CCCCc1cccc(SC)c1Cl + Cl: chlorination of the aromatic ring, -1.256, -1.218, 20.6
CCCCc1cccc(SC)c1 + O[N+](=O)[O-] -> CCCCc1cc(SC)ccc1[N+](=O)[O-] + O: nitration of the aromatic ring with nitric acid, -1.284, -1.196, 20.2
CCCCc1cccc(SC)c1 + C -> CCC + CCc1cccc(SC)c1: exchange of groups with methane, 0.095, 0.027, -0.5
C=CCC(=O)C=CCC(=O)O + O -> C=CCC(=O)CC(O)CC(=O)O: addition of water to the C=C bond, -0.562, -0.042, 0.7
C=CCC(=O)C=CCC(=O)O -> C=CCC(=O)C=CC + O=C=O: loss of carbon dioxide, -0.365, -0.835, 14.1
C=CCC(=O)C=CCC(=O)O + [H][H] -> C=CCC(=O)CCCC(=O)O: hydrogenation of the C=C bond, -1.282, -0.895, 15.1
C=CCC(=O)C=CCC(=O)O + C=CC=C -> C=CCC(=O)C1CC=CCC1CC(=O)O: Diels-Alder reaction with 1,3-butadiene, -1.720, -1.049, 17.7
C=CCC(=O)C=CCC(=O)O + Cl -> C=CCC(=O)CC(Cl)CC(=O)O: addition of hydrogen chloride to the C=C bond, -0.618, -0.123, 2.1
C=CCC(=O)C=CCC(=O)O + [H][H] -> C=CCC(O)C=CCC(=O)O: hydrogenation of the C=O bond, -0.605, -0.223, 3.8
C=CCC(=O)C=CCC(=O)O + CN -> C=CCC(=O)C=CCC(=O)NC + O: condensation of the acid with methylamine, -0.381, -0.326, 5.5
C=CCC(=O)C=CCC(=O)O + O -> C=CCC(O)(O)C=CCC(=O)O: hydration of the carbonyl group, -0.206, 0.313, -5.3
ON=CC1(C=Nc2ccccc2)CCCC1 + O[N+](=O)[O-] -> O=[N+]([O-])c1ccc(N=CC2(C=NO)CCCC2)cc1 + O: nitration of the aromatic ring with nitric acid, -1.350, -1.283, 21.7
ON=CC1(C=Nc2ccccc2)CCCC1 + ClCl -> ON=CC1(C=Nc2ccc(Cl)cc2)CCCC1 + Cl: chlorination of the aromatic ring, -1.261, -1.231, 20.8
ON=CC1(C=Nc2ccccc2)CCCC1 + O[N+](=O)[O-] -> O=[N+]([O-])c1cccc(N=CC2(C=NO)CCCC2)c1 + O: nitration of the aromatic ring with nitric acid, -1.343, -1.269, 21.5
ON=CC1(C=Nc2ccccc2)CCCC1 + ClCl -> ON=CC1(C=Nc2ccccc2)CCCC1Cl + Cl: chlorination of a saturated carbon, -1.304, -1.282, 21.7
ON=CC1(C=Nc2ccccc2)CCCC1 + [H][H] -> ONCC1(C=Nc2ccccc2)CCCC1: hydrogenation of the C=N bond, -0.647, -0.247, 4.2
ON=CC1(C=Nc2ccccc2)CCCC1 + [H][H] -> ON=CC1(CNc2ccccc2)CCCC1: hydrogenation of the C=N bond, -0.979, -0.603, 10.2
ON=CC1(C=Nc2ccccc2)CCCC1 + ClCl -> ON=CC1(C=Nc2ccccc2Cl)CCCC1 + Cl: chlorination of the aromatic ring, -1.236, -1.205, 20.4
ON=CC1(C=Nc2ccccc2)CCCC1 + C -> C=NO + CC1(C=Nc2ccccc2)CCCC1: exchange of groups with methane, 0.260, 0.173, -2.9
C=CC(CC(C=C)P(C)C)C1CO1 + BrBr -> C=CC(CC(C(Br)CBr)P(C)C)C1CO1: addition of bromine to the C=C bond, -1.061, -0.534, 9.0
C=CC(CC(C=C)P(C)C)C1CO1 + ClCl -> C=CC(CC(Cl)(C=C)P(C)C)C1CO1 + Cl: chlorination of a saturated carbon, -1.221, -1.145, 19.3
C=CC(CC(C=C)P(C)C)C1CO1 + Cl -> C=CC(CC(CCCl)P(C)C)C1CO1: addition of hydrogen chloride to the C=C bond, -0.522, -0.047, 0.8
C=CC(CC(C=C)P(C)C)C1CO1 + Br -> C=CC(CC(CCBr)P(C)C)C1CO1: addition of hydrogen bromide to the C=C bond, -0.650, -0.146, 2.5
C=CC(CC(C=C)P(C)C)C1CO1 + C -> C=CC(CC)C1CO1 + C=CCP(C)C: exchange of groups with methane, 0.148, 0.004, -0.1
C=CC(CC(C=C)P(C)C)C1CO1 + [H][H] -> C=CC(CC(CC)P(C)C)C1CO1: hydrogenation of the C=C bond, -1.210, -0.821, 13.9
C=CC(CC(C=C)P(C)C)C1CO1 + O -> C=CC(CC(C=C)P(C)C)C(O)CO: opening of the epoxide with water, -0.984, -0.519, 8.8
C=CC(CC(C=C)P(C)C)C1CO1 + O -> C=CC(CC(C(C)O)C1CO1)P(C)C: addition of water to the C=C bond, -0.526, -0.030, 0.5